Proton affinities (calculated, isolated molecules, 298.15 K, from a machine-learned potential, ±0.02 eV):

Nc1ccc(C2CCCO2)cc1

ion formed: atom, proton affinity (eV)
[NH3+]c1ccc(C2CCCO2)cc1: N, 9.274
Nc1ccc(C2CCC[OH+]2)cc1: O, 9.120

C#CC1CCCC(C(F)(F)F)N1

C#CC1CCCC(C(F)(F)F)[NH2+]1: N, 9.368

CC#CNC(=S)NC#N

CC#CNC(=[SH+])NC#N: S, 8.784
CC#CNC(=S)NC#[NH+]: N, 8.458